Distorted molecules: calculated positions (Å), relaxed positions (Å), forces (eV/Å, ±0.009) and work on the way back, half of force times distance (eV); atoms in the order of the SMILES, hydrogens last

# CC(C)c1ccc(F)s1

C1: at (-1.927, -0.561, 0.506); relaxed (-1.956, -0.635, 0.584); force (2.512, -4.658, -0.082); work (0.133)
C2: at (-0.385, -0.360, 0.848); relaxed (-0.491, -0.366, 0.928); force (-1.920, 0.439, 4.132); work (0.266)
C3: at (-0.250, 0.829, 2.056); relaxed (-0.376, 0.752, 1.963); force (-9.375, -3.574, -3.762); work (0.903)
C4: at (0.418, -0.037, -0.263); relaxed (0.323, -0.074, -0.298); force (2.471, -0.431, -2.656); work (-0.063)
C5: at (1.485, -0.747, -0.865); relaxed (1.382, -0.772, -0.794); force (-1.816, -2.864, 5.507); work (0.325)
C6: at (2.013, -0.276, -2.015); relaxed (1.940, -0.220, -1.989); force (-3.991, 3.347, 0.541); work (0.246)
C7: at (1.194, 0.803, -2.305); relaxed (1.264, 0.894, -2.352); force (3.043, 2.181, -4.332); work (0.308)
F8: at (1.612, 1.659, -3.461); relaxed (1.507, 1.665, -3.410); force (-1.505, -1.709, 2.746); work (0.144)
S9: at (0.003, 1.321, -1.216); relaxed (-0.031, 1.303, -1.295); force (0.509, 0.002, -0.780); work (0.022)
H10: at (-2.413, -0.893, 1.419); relaxed (-2.511, -0.913, 1.480); force (-0.197, -0.053, -0.002); work (0.010)
H11: at (-2.422, 0.244, 0.133); relaxed (-2.421, 0.259, 0.166); force (-1.030, 2.554, -1.043); work (0.001)
H12: at (-2.037, -1.447, -0.302); relaxed (-2.047, -1.437, -0.146); force (0.285, 1.957, 1.812); work (0.150)
H13: at (0.019, -1.270, 1.368); relaxed (-0.063, -1.277, 1.353); force (-0.497, 0.582, -0.725); work (0.024)
H14: at (-0.782, 1.686, 1.683); relaxed (-0.801, 1.678, 1.574); force (0.165, 0.659, -0.401); work (0.018)
H15: at (-0.944, 0.473, 2.824); relaxed (-0.920, 0.488, 2.870); force (0.923, -0.022, 0.455); work (0.021)
H16: at (0.650, 1.000, 2.232); relaxed (0.664, 0.942, 2.223); force (7.732, 1.343, 2.064); work (0.006)
H17: at (1.770, -1.690, -0.270); relaxed (1.760, -1.664, -0.317); force (-0.123, 1.441, -1.308); work (0.050)
H18: at (2.751, -0.651, -2.564); relaxed (2.778, -0.618, -2.537); force (2.813, -1.194, -2.166); work (-0.011)

Sum of the work: 2.553 eV. Energy above the relaxed shape: 2.554 eV

# N#CC/C(=C/c1ccc(N)cc1)C1CC1

N1: at (0.431, 2.196, 4.334); relaxed (0.439, 2.217, 4.320); force (0.522, 3.221, 1.248); work (0.027)
C2: at (0.237, 1.168, 3.910); relaxed (0.251, 1.150, 3.915); force (-0.379, -3.784, -1.346); work (0.028)
C3: at (0.021, -0.197, 3.384); relaxed (0.003, -0.190, 3.392); force (0.048, 0.946, -0.367); work (0.001)
C4: at (0.022, -0.283, 1.863); relaxed (0.028, -0.297, 1.881); force (0.182, 0.024, 0.031); work (0.001)
C5: at (0.313, 0.809, 1.106); relaxed (0.301, 0.767, 1.109); force (-0.512, -2.662, -0.174); work (0.059)
C6: at (0.454, 0.818, -0.341); relaxed (0.448, 0.820, -0.350); force (-0.061, 0.269, -1.449); work (0.007)
C7: at (0.058, 1.975, -1.039); relaxed (0.070, 1.985, -1.025); force (0.158, -0.078, 0.106); work (0.001)
C8: at (0.176, 2.126, -2.423); relaxed (0.194, 2.102, -2.400); force (0.981, -2.804, 1.402); work (0.059)
C9: at (0.724, 1.068, -3.165); relaxed (0.727, 1.052, -3.151); force (0.243, -0.870, 0.273); work (0.009)
N10: at (0.926, 1.182, -4.547); relaxed (0.914, 1.186, -4.527); force (-0.015, 1.762, 1.725); work (0.021)
C11: at (1.125, -0.133, -2.501); relaxed (1.140, -0.103, -2.485); force (-0.612, 1.878, 0.684); work (0.029)
C12: at (0.993, -0.238, -1.125); relaxed (1.002, -0.215, -1.110); force (-0.492, 1.243, 0.328); work (0.015)
C13: at (-0.303, -1.687, 1.392); relaxed (-0.283, -1.672, 1.404); force (1.720, 0.284, 1.091); work (0.026)
C14: at (-1.704, -2.227, 1.663); relaxed (-1.672, -2.217, 1.653); force (0.931, -1.048, -0.371); work (0.012)
C15: at (-1.200, -1.930, 0.274); relaxed (-1.217, -1.910, 0.257); force (-1.581, 1.549, -0.847); work (0.036)
H16: at (-0.920, -0.531, 3.762); relaxed (-0.960, -0.534, 3.772); force (-0.808, -0.236, 0.205); work (0.018)
H17: at (0.738, -0.876, 3.825); relaxed (0.754, -0.863, 3.816); force (0.446, -0.056, 0.000); work (0.003)
H18: at (0.414, 1.726, 1.594); relaxed (0.426, 1.722, 1.609); force (0.231, 1.353, 0.683); work (0.004)
H19: at (-0.349, 2.797, -0.463); relaxed (-0.337, 2.813, -0.458); force (-0.004, 0.058, -0.007); work (0.000)
H20: at (-0.091, 3.010, -2.864); relaxed (-0.112, 3.014, -2.896); force (-0.658, 1.975, -1.130); work (0.029)
H21: at (0.960, 0.328, -4.998); relaxed (0.946, 0.314, -5.030); force (-0.033, -1.665, -1.136); work (0.030)
H22: at (0.274, 1.832, -4.933); relaxed (0.294, 1.843, -4.969); force (-0.130, 0.097, -0.578); work (0.010)
H23: at (1.624, -0.909, -3.011); relaxed (1.586, -0.912, -3.050); force (0.311, -0.717, -0.766); work (0.010)
H24: at (1.332, -1.100, -0.610); relaxed (1.343, -1.114, -0.618); force (0.311, -0.743, 0.209); work (0.006)
H25: at (0.568, -2.394, 1.509); relaxed (0.515, -2.396, 1.528); force (-1.145, 0.624, -0.016); work (0.030)
H26: at (-1.814, -3.282, 1.959); relaxed (-1.767, -3.250, 1.952); force (0.060, 0.738, -0.113); work (0.014)
H27: at (-2.412, -1.536, 2.047); relaxed (-2.395, -1.544, 2.091); force (-0.451, 0.355, 0.378); work (0.003)
H28: at (-1.652, -1.043, -0.232); relaxed (-1.635, -1.037, -0.223); force (0.507, -0.864, 0.523); work (0.004)
H29: at (-1.005, -2.727, -0.384); relaxed (-1.000, -2.734, -0.406); force (0.229, -0.850, -0.586); work (0.010)

Sum of the work: 0.500 eV. Energy above the relaxed shape: 0.496 eV